## Calculated electron affinities of radicals (gas phase, 298.15 K, from a machine-learned potential, ±2 kJ/mol)

radical: anion | electron affinity (kJ/mol)
[CH2]C(=O)NC1CC(OC(C)=O)CO1: [CH2-]C(=O)NC1CC(OC(C)=O)CO1 | 171
CC(=O)[N]C1CC(OC(C)=O)CO1: CC(=O)[N-]C1CC(OC(C)=O)CO1 | 298
[CH2]C(=O)OC1COC(NC(C)=O)C1: [CH2-]C(=O)OC1COC(NC(C)=O)C1 | 237
[CH2]C(=O)NC1CC([N+](=O)[O-])CO1: [CH2-]C(=O)NC1CC([N+](=O)[O-])CO1 | 213
CC(=O)[N]C1CC([N+](=O)[O-])CO1: CC(=O)[N-]C1CC([N+](=O)[O-])CO1 | 319